Electron affinities of radicals, calculated (gas phase, 298.15 K, ±0.4 kcal/mol)

radical: anion | electron affinity (kcal/mol)
- Oc1ncnc2c1CCCC2NCC1(F)CCC[N]C1: Oc1ncnc2c1CCCC2NCC1(F)CCC[N-]C1 | 24.0
- Oc1ncnc2c1CCCC2[N]CC1(F)CCCNC1: Oc1ncnc2c1CCCC2[N-]CC1(F)CCCNC1 | 33.5
- [O]c1nnc[nH]1: [O-]c1nnc[nH]1 | 60.0
- OC1=NN=C[N]1: Oc1nnc[n-]1 | 71.0
- [O]c1nnc(F)o1: [O-]c1nnc(F)o1 | 76.5
- [O]c1nnn[nH]1: [O-]c1nnn[nH]1 | 77.8
- [O]c1ncnc2c1CCCC2NCC1(F)CCCNC1: [O-]c1ncnc2c1CCCC2NCC1(F)CCCNC1 | 81.9
- OC1=NN=N[N]1: Oc1nnn[n-]1 | 86.7
- [O]c1nnnn1C(F)F: [O-]c1nnnn1C(F)F | 91.1
- [O]c1nnno1: [O-]c1nnno1 | 94.7